## Computed isomers (gas phase, 298.15 K)

### C5H7BO3 (±0.008 eV)

isomer,ΔH relative to the lowest isomer listed (eV)
C=C/C=C\C(=O)B(O)O,0.123
C=C/C=C/C(=O)B(O)O,0.000

### C16H19N3O (±0.04 eV)

isomer,ΔH relative to the lowest isomer listed (eV)
CO[C@@H]1CCCC[C@H]1NC#Cc1n[nH]c2ccccc12,3.295
C(=N\c1ccccc1)/c1ncc(CC[C@@H]2CCCN2)o1,1.923
Cc1cc2c(c(OCc3cncc(C)n3)c1)CNCC2,1.449
O=C(NC1CCCCCC1)c1cccc2nnccc12,1.394
O=C([C@@H]1CCCN1)[C@@H]1CCCc2c1ccc1[nH]ncc21,1.235
C[C@@H](c1ccc2ncncc2n1)[C@@H]1C[C@H]2CCO[C@H]2C1,0.996
NC(=O)C1(CNc2ccc3cccnc3c2)CCCC1,0.124
C[C@@H]1CCCC[C@H]1NC(=O)c1ccc2ncncc2c1,0.000

### C12H14O (±0.02 eV)

isomer,ΔH relative to the lowest isomer listed (eV)
C(=CCC1CCC1)=Cc1ccco1,2.132
CCCC=C=COc1ccccc1,1.296
COC=C=CCc1ccc(C)cc1,1.254
OCCCC=C=Cc1ccccc1,0.818
Cc1ccc(CC=C=CCO)cc1,0.772
O/C(=C\c1ccccc1)CC1CC1,0.348
C=CC/C(O)=C/Cc1ccccc1,0.194
C=CC/C(O)=C/c1ccc(C)cc1,0.000

### C3H8Si (±0.009 eV)

isomer,ΔH relative to the lowest isomer listed (eV)
silylcyclopropane ([SiH3]C1CC1),0.311
C=C(C)[SiH3],0.000

### C6H14BNO2 (±0.009 eV)

isomer,ΔH relative to the lowest isomer listed (eV)
CCCN(C)/C=C\B(O)O,0.274
CCCN(C)/C=C/B(O)O,0.000

### C13H24N2O4S (±0.04 eV)

isomer,ΔH relative to the lowest isomer listed (eV)
O=S(=O)(N[C@@H]1CO[C@@H]2CCN[C@@H]2C1)[C@@H]1CC[C@H](CO)C1,0.732
COC(=O)[C@@H]1[C@@H](C)NC[C@]1(CC1CCCC1)S(N)(=O)=O,0.000

### C14H16 (±0.01 eV)

isomer,ΔH relative to the lowest isomer listed (eV)
CC#C[C@@H]1CC[C@@H]1c1ccc(C)cc1,0.061
CC#C[C@@H]1CC[C@H]1c1ccc(C)cc1,0.000

### C13H14O (±0.01 eV)

isomer,ΔH relative to the lowest isomer listed (eV)
c1coc([C@H]2C=C[C@@H](C3CC3)C=C2)c1,0.010
c1coc([C@H]2C=C[C@H](C3CC3)C=C2)c1,0.000